Conformers (computed, isolated molecules, atoms numbered as in the SMILES, hydrogens last, ±0.4 kJ/mol):

O=C(/C=C(\O)Oc1ccccc1)CS

conformer	shape	energy above the lowest (kJ/mol)
1	O1-C2-C3-C4 1°; C3-C4-O5-H16 0°; C3-C4-O6-C7 -179°; C4-O6-C7-C8 79°; O1-C2-C13-S14 -72°; hydrogen bond O5-H···O1 1.41 Å	0.0
2	O1-C2-C3-C4 1°; C3-C4-O5-H16 0°; C3-C4-O6-C7 175°; C4-O6-C7-C8 -66°; O1-C2-C13-S14 -92°; hydrogen bond O5-H···O1 1.47 Å	4.0
3	O1-C2-C3-C4 0°; C3-C4-O5-H16 0°; C3-C4-O6-C7 177°; C4-O6-C7-C8 102°; O1-C2-C13-S14 141°; hydrogen bond O5-H···O1 1.47 Å	7.9

CN(/C=C/Cl)C[C@@H]1CO1

conformer	shape	energy above the lowest (kJ/mol)
1	C1-N2-C3-C4 -6°; C1-N2-C6-C7 -63°; N2-C6-C7-C8 150°	0.0
2	C1-N2-C3-C4 3°; C1-N2-C6-C7 73°; N2-C6-C7-C8 20°	1.4
3	C1-N2-C3-C4 6°; C1-N2-C6-C7 67°; N2-C6-C7-C8 -96°	3.6
4	C1-N2-C3-C4 151°; C1-N2-C6-C7 -68°; N2-C6-C7-C8 152°	4.3
5	C1-N2-C3-C4 -6°; C1-N2-C6-C7 -69°; N2-C6-C7-C8 -95°	4.8

CN(/C=C\Cl)C[C@@H]1CO1

conformer	shape	energy above the lowest (kJ/mol)
1	C1-N2-C3-C4 158°; C1-N2-C6-C7 -71°; N2-C6-C7-C8 150°	0.0
2	C1-N2-C3-C4 -8°; C1-N2-C6-C7 -67°; N2-C6-C7-C8 151°	4.2
3	C1-N2-C3-C4 -148°; C1-N2-C6-C7 -58°; N2-C6-C7-C8 156°	5.2
4	C1-N2-C3-C4 -160°; C1-N2-C6-C7 74°; N2-C6-C7-C8 -94°	5.3
5	C1-N2-C3-C4 8°; C1-N2-C6-C7 69°; N2-C6-C7-C8 -97°	6.0

C=C[C@@H](OC#N)[S@](C)=O

conformer	shape	energy above the lowest (kJ/mol)
1	C1-C2-C3-O4 126°; C2-C3-O4-C5 -167°; C2-C3-S7-C8 74°	0.0
2	C1-C2-C3-O4 -1°; C2-C3-O4-C5 -94°; C2-C3-S7-C8 169°	1.5
3	C1-C2-C3-O4 2°; C2-C3-O4-C5 -137°; C2-C3-S7-C8 -68°	2.8
4	C1-C2-C3-O4 134°; C2-C3-O4-C5 -76°; C2-C3-S7-C8 -68°	4.8
5	C1-C2-C3-O4 119°; C2-C3-O4-C5 24°; C2-C3-S7-C8 68°	5.3

C[C@@H]1C[C@@H](S(C)(=O)=O)CO1

conformer	shape	energy above the lowest (kJ/mol)
1	C3-C4-S5-C6 -72°	0.0
2	C3-C4-S5-C6 176°	0.1
3	C3-C4-S5-C6 57°	3.0

C(=C/c1conn1)/c1ccncn1

conformer	shape	energy above the lowest (kJ/mol)
1	C1-C2-C3-C4 5°; C2-C1-C8-C9 175°	0.0
2	C1-C2-C3-C4 26°; C2-C1-C8-C9 45°	15.0
3	C1-C2-C3-C4 -171°; C2-C1-C8-C9 39°	16.5
4	C1-C2-C3-C4 -150°; C2-C1-C8-C9 -146°	19.1
5	C1-C2-C3-C4 -180°; C2-C1-C8-C9 -179°	32.0